Calculated positions (Å), relaxed molecules. Atoms in the order of the SMILES, hydrogens last

C1: at (0.429, 0.868, 3.918)
S2: at (-1.189, 0.874, 3.129)
O3: at (-1.705, -0.511, 3.187)
C4: at (-0.587, 1.142, 1.483)
C5: at (-0.829, 0.223, 0.542)
C6: at (-0.422, 0.382, -0.841)
C7: at (-0.634, -0.551, -1.775)
S8: at (-0.154, -0.224, -3.449)
C9: at (1.030, -1.573, -3.569)
O10: at (0.624, 1.034, -3.446)
H11: at (0.916, 1.827, 3.748)
H12: at (1.009, 0.049, 3.498)
H13: at (0.260, 0.716, 4.980)
H14: at (-0.097, 2.089, 1.291)
H15: at (-1.349, -0.680, 0.841)
H16: at (0.085, 1.293, -1.142)
H17: at (-1.149, -1.486, -1.590)
H18: at (1.807, -1.413, -2.826)
H19: at (0.516, -2.519, -3.407)
H20: at (1.444, -1.540, -4.574)

Bonds of each atom but hydrogen, with their lengths:
C1: S2 1.800, H11 1.089, H12 1.088, H13 1.086
S2: C1 1.800, O3 1.479, C4 1.773
O3: S2 1.479
C4: S2 1.773, C5 1.337, H14 1.083
C5: C4 1.337, C6 1.450, H15 1.084
C6: C5 1.450, C7 1.337, H16 1.085
C7: C6 1.337, S8 1.772, H17 1.083
S8: C7 1.772, C9 1.799, O10 1.479
C9: S8 1.799, H18 1.087, H19 1.089, H20 1.087
O10: S8 1.479

Double bonds: S2=O3, C4=C5, C6=C7, S8=O10

C4=C5 E: S2 and C6 on opposite sides
C6=C7 E: C5 and S8 on opposite sides

SMILES: C[S@](=O)/C=C/C=C/[S@](C)=O


F1: at (-0.026, 2.904, -0.832)
C2: at (-0.605, 1.650, -0.854)
C3: at (0.290, 0.675, -0.166)
O4: at (0.152, 0.576, 1.257)
C5: at (-0.284, -0.509, 0.465)
C6: at (0.524, -1.771, 0.585)
F7: at (0.237, -2.587, -0.436)
F8: at (0.232, -2.418, 1.714)
F9: at (1.832, -1.539, 0.573)
H10: at (-0.749, 1.365, -1.896)
H11: at (-1.566, 1.708, -0.345)
H12: at (1.315, 0.633, -0.512)
H13: at (-1.353, -0.688, 0.443)

Bonds of each atom but hydrogen, with their lengths:
F1: C2 1.381
C2: F1 1.381, C3 1.492, H10 1.090, H11 1.089
C3: C2 1.492, O4 1.433, C5 1.459, H12 1.083
O4: C3 1.433, C5 1.412
C5: C3 1.459, O4 1.412, C6 1.503, H13 1.084
C6: C5 1.503, F7 1.338, F8 1.334, F9 1.328
F7: C6 1.338
F8: C6 1.334
F9: C6 1.328

SMILES: FC[C@H]1O[C@@H]1C(F)(F)F